Calculated bond strengths (gas phase, 298.15 K, some bonds left out, machine-learned potential, ±0.02 eV)

OB(O)C=CC1CC1Oc1ccccc1

bond	radicals formed	bond dissociation enthalpy (eV)
C-O	OB(O)C=CC1[CH]C1 + [O]c1ccccc1 (phenoxy radical)	3.307
C-H	OB(O)C=C[C]1CC1Oc1ccccc1 + [H] (hydrogen atom)	4.145
C-H	OB(O)C=CC1C[C]1Oc1ccccc1 + [H] (hydrogen atom)	4.494
C-H	OB(O)[C]=CC1CC1Oc1ccccc1 + [H] (hydrogen atom)	4.513
C-H	OB(O)C=[C]C1CC1Oc1ccccc1 + [H] (hydrogen atom)	4.587
C-C	[CH]=CB(O)O + [CH]1CC1Oc1ccccc1	4.762
C-H	OB(O)C=CC1[CH]C1Oc1ccccc1 + [H] (hydrogen atom)	4.779
C-H	OB(O)C=CC1CC1Oc1c[c]ccc1 + [H] (hydrogen atom)	4.889
C-H	OB(O)C=CC1CC1Oc1[c]cccc1 + [H] (hydrogen atom)	4.929
C-H	OB(O)C=CC1CC1Oc1cc[c]cc1 + [H] (hydrogen atom)	4.938
O-H	[O]B(O)C=CC1CC1Oc1ccccc1 + [H] (hydrogen atom)	5.004
C-B	O[B]O + [CH]=CC1CC1Oc1ccccc1	5.074
B-O	[OH] (hydroxyl radical) + O[B]C=CC1CC1Oc1ccccc1	6.502

CCC1CCC(=O)C(C(F)(F)F)C1

bond	radicals formed	bond dissociation enthalpy (eV)
C-C	[CH2]C (ethyl radical) + O=C1CC[CH]CC1C(F)(F)F	3.831
C-C	CCC1C[CH]C(=O)CC1 + F[C](F)F	3.843
C-C	[CH3] (methyl radical) + [CH2]C1CCC(=O)C(C(F)(F)F)C1	3.889
C-H	CCC1C[CH]C(=O)C(C(F)(F)F)C1 + [H] (hydrogen atom)	3.975
C-H	CCC1CCC(=O)[C](C(F)(F)F)C1 + [H] (hydrogen atom)	4.061
C-H	CC[C]1CCC(=O)C(C(F)(F)F)C1 + [H] (hydrogen atom)	4.255
C-H	C[CH]C1CCC(=O)C(C(F)(F)F)C1 + [H] (hydrogen atom)	4.288
C-H	CCC1[CH]CC(=O)C(C(F)(F)F)C1 + [H] (hydrogen atom)	4.293
C-H	CCC1[CH]C(C(F)(F)F)C(=O)CC1 + [H] (hydrogen atom)	4.304
C-H	[CH2]CC1CCC(=O)C(C(F)(F)F)C1 + [H] (hydrogen atom)	4.383
C-F	CCC1CCC(=O)C([C](F)F)C1 + [F] (fluorine atom)	5.488

NC1CCC(=O)C([N+](=O)[O-])C1

bond	radicals formed	bond dissociation enthalpy (eV)
C-N	NC1C[CH]C(=O)CC1 + O=[N+][O-]	2.205
C-N	[NH2] (amino radical) + O=C1CC[CH]CC1[N+](=O)[O-]	3.800
C-H	N[C]1CCC(=O)C([N+](=O)[O-])C1 + [H] (hydrogen atom)	3.989
C-H	NC1C[CH]C(=O)C([N+](=O)[O-])C1 + [H] (hydrogen atom)	3.999
C-H	NC1CCC(=O)[C]([N+](=O)[O-])C1 + [H] (hydrogen atom)	4.106
C-H	NC1[CH]CC(=O)C([N+](=O)[O-])C1 + [H] (hydrogen atom)	4.353
C-H	NC1[CH]C([N+](=O)[O-])C(=O)CC1 + [H] (hydrogen atom)	4.368
N-H	[NH]C1CCC(=O)C([N+](=O)[O-])C1 + [H] (hydrogen atom)	4.414

CN(C)c1cscc1C(=O)O

bond	radicals formed	bond dissociation enthalpy (eV)
C-N	[CH3] (methyl radical) + C[N]c1cscc1C(=O)O	2.851
C-H	[CH2]N(C)c1cscc1C(=O)O + [H] (hydrogen atom)	4.079
C-N	C[N]C + O=C(O)c1[c]csc1	4.240
C-C	CN(C)c1[c]csc1 + O=[C]O	4.698
O-H	CN(C)c1cscc1C([O])=O + [H] (hydrogen atom)	4.726
C-O	CN(C)c1cscc1[C]=O + [OH] (hydroxyl radical)	4.755
C-H	CN(C)c1[c]scc1C(=O)O + [H] (hydrogen atom)	5.113
C-H	CN(C)c1cs[c]c1C(=O)O + [H] (hydrogen atom)	5.190

CC(=O)Nc1c[nH]c(NC(C)=O)n1

bond	radicals formed	bond dissociation enthalpy (eV)
C-N	CC(=O)Nc1c[nH]c([NH])n1 + C[C]=O (acetyl radical)	3.393
C-N	C[C]=O (acetyl radical) + CC(=O)Nc1nc([NH])c[nH]1	3.513
N-H	CC(=O)NC1=C[N]C(NC(C)=O)=N1 + [H] (hydrogen atom)	3.680
C-C	[CH3] (methyl radical) + CC(=O)Nc1nc(N[C]=O)c[nH]1	3.863
C-C	CC(=O)Nc1c[nH]c(N[C]=O)n1 + [CH3] (methyl radical)	3.958
N-H	CC(=O)[N]c1c[nH]c(NC(C)=O)n1 + [H] (hydrogen atom)	4.072
C-H	[CH2]C(=O)Nc1nc(NC(C)=O)c[nH]1 + [H] (hydrogen atom)	4.229
C-H	[CH2]C(=O)Nc1c[nH]c(NC(C)=O)n1 + [H] (hydrogen atom)	4.231
C-N	CC([NH])=O + CC(=O)Nc1n[c]c[nH]1	5.126
C-H	CC(=O)Nc1[c][nH]c(NC(C)=O)n1 + [H] (hydrogen atom)	5.139
C-N	CC(=O)Nc1c[nH][c]n1 + CC([NH])=O	5.244

NCc1nc(C2CC2)cc(C(F)(F)F)n1

bond	radicals formed	bond dissociation enthalpy (eV)
C-H	N[CH]c1nc(C2CC2)cc(C(F)(F)F)n1 + [H] (hydrogen atom)	3.285
C-N	[NH2] (amino radical) + [CH2]c1nc(C2CC2)cc(C(F)(F)F)n1	3.330
C-C	[CH2]N + FC(F)(F)c1cc(C2CC2)n[c]n1	4.150
N-H	[NH]Cc1nc(C2CC2)cc(C(F)(F)F)n1 + [H] (hydrogen atom)	4.357
C-H	NCc1nc([C]2CC2)cc(C(F)(F)F)n1 + [H] (hydrogen atom)	4.443
C-C	NCc1n[c]cc(C2CC2)n1 + F[C](F)F	4.467
C-H	NCc1nc(C2[CH]C2)cc(C(F)(F)F)n1 + [H] (hydrogen atom)	4.757
C-C	NCc1n[c]cc(C(F)(F)F)n1 + [CH]1CC1	4.877
C-H	NCc1nc(C2CC2)[c]c(C(F)(F)F)n1 + [H] (hydrogen atom)	5.022
C-F	NCc1nc([C](F)F)cc(C2CC2)n1 + [F] (fluorine atom)	5.132

Cc1cccnc1C

bond	radicals formed	bond dissociation enthalpy (eV)
C-H	[CH2]c1cccnc1C + [H] (hydrogen atom)	3.898
C-H	[CH2]c1ncccc1C + [H] (hydrogen atom)	3.938
C-C	Cc1[c]nccc1 + [CH3] (methyl radical)	4.309
C-C	[CH3] (methyl radical) + Cc1[c]cccn1	4.487
C-H	Cc1cc[c]nc1C + [H] (hydrogen atom)	4.656
C-H	Cc1[c]ccnc1C + [H] (hydrogen atom)	4.849
C-H	Cc1c[c]cnc1C + [H] (hydrogen atom)	4.908

C=CCOC(C=C)CC#N

bond	radicals formed	bond dissociation enthalpy (eV)
C-C	C=C[CH]OCC=C + [CH2]C#N	2.851
C-O	[CH2]C=C (allyl radical) + C=CC([O])CC#N	3.185
C-O	C=CC[O] + C=C[CH]CC#N	3.217
C-H	C=C[CH]OC(C=C)CC#N + [H] (hydrogen atom)	3.558
C-H	C=CCO[C](C=C)CC#N + [H] (hydrogen atom)	3.622
C-H	C=CCOC([CH]C#N)C=C + [H] (hydrogen atom)	4.099
C-C	C=CCO[CH]CC#N + [CH]=C (vinyl radical)	4.247
C-C	[CH]=C (vinyl radical) + [CH2]OC(C=C)CC#N	4.261
C-H	C=[C]COC(C=C)CC#N + [H] (hydrogen atom)	4.734
C-H	C=[C]C(CC#N)OCC=C + [H] (hydrogen atom)	4.745
C-H	[CH]=CC(CC#N)OCC=C + [H] (hydrogen atom)	4.841
C-H	[CH]=CCOC(C=C)CC#N + [H] (hydrogen atom)	4.878
C-C	[CH2]C(C=C)OCC=C + [C]#N	5.293